Computed bond dissociation enthalpy by substituent (isolated molecules, 298.15 K, machine-learned potential, ±2 kJ/mol)

substituent: molecule; product; bond dissociation enthalpy (kJ/mol)
- aminomethyl: C=CS(=O)(=O)CCCN; [CH]=C + NCCC[S](=O)=O; 330
- cyclopropyl: C=CS(=O)(=O)CCC1CC1; [CH]=C + O=[S](=O)CCC1CC1; 330
- allyl: C=CCCCS(=O)(=O)C=C; C=CCCC[S](=O)=O + [CH]=C; 331
- vinyl: C=CCCS(=O)(=O)C=C; C=CCC[S](=O)=O + [CH]=C; 331
- isopropenyl: C=CS(=O)(=O)CCC(=C)C; [CH]=C + C=C(C)CC[S](=O)=O; 332
- benzyl: C=CS(=O)(=O)CCCc1ccccc1; [CH]=C + O=[S](=O)CCCc1ccccc1; 332
- propynyl: C=CS(=O)(=O)CCC#CC; [CH]=C + CC#CCC[S](=O)=O; 332
- methyl: C=CS(=O)(=O)CCC; [CH]=C + CCC[S](=O)=O; 332
- trimethylsilyl: C=CS(=O)(=O)CC[Si](C)(C)C; [CH]=C + C[Si](C)(C)CC[S](=O)=O; 333
- methoxycarbonyl: C=CS(=O)(=O)CCC(=O)OC; [CH]=C + COC(=O)CC[S](=O)=O; 333
- carboxymethyl: C=CS(=O)(=O)CCCC(=O)O; [CH]=C + O=C(O)CCC[S](=O)=O; 333
- carboxy: C=CS(=O)(=O)CCC(=O)O; [CH]=C + O=C(O)CC[S](=O)=O; 333
- propargyl: C#CCCCS(=O)(=O)C=C; C#CCCC[S](=O)=O + [CH]=C; 333
- methoxymethyl: C=CS(=O)(=O)CCCOC; [CH]=C + COCCC[S](=O)=O; 333
- bromo: C=CS(=O)(=O)CCBr; [CH]=C + O=[S](=O)CCBr; 333
- methylthio: C=CS(=O)(=O)CCSC; [CH]=C + CSCC[S](=O)=O; 333
- amino: C=CS(=O)(=O)CCN; [CH]=C + NCC[S](=O)=O; 333
- acetyl: C=CS(=O)(=O)CCC(C)=O; [CH]=C + CC(=O)CC[S](=O)=O; 334
- 2-oxopropyl: C=CS(=O)(=O)CCCC(C)=O; [CH]=C + CC(=O)CCC[S](=O)=O; 334
- ethyl: C=CS(=O)(=O)CCCC; [CH]=C + CCCC[S](=O)=O; 334
- H: C=CS(=O)(=O)CC; [CH]=C + CC[S](=O)=O; 334
- phenyl: C=CS(=O)(=O)CCc1ccccc1; [CH]=C + O=[S](=O)CCc1ccccc1; 334
- dimethylphosphino: C=CS(=O)(=O)CCP(C)C; [CH]=C + CP(C)CC[S](=O)=O; 334
- 4-chlorophenyl: C=CS(=O)(=O)CCc1ccc(Cl)cc1; [CH]=C + O=[S](=O)CCc1ccc(Cl)cc1; 334
- 4-pyridyl: C=CS(=O)(=O)CCc1ccncc1; [CH]=C + O=[S](=O)CCc1ccncc1; 335
- carbamoyl: C=CS(=O)(=O)CCC(N)=O; [CH]=C + NC(=O)CC[S](=O)=O; 335
- 4-cyanophenyl: C=CS(=O)(=O)CCc1ccc(C#N)cc1; [CH]=C + N#Cc1ccc(CC[S](=O)=O)cc1; 335
- acetamido: C=CS(=O)(=O)CCNC(C)=O; [CH]=C + CC(=O)NCC[S](=O)=O; 335
- 4-(trifluoromethyl)phenyl: C=CS(=O)(=O)CCc1ccc(C(F)(F)F)cc1; [CH]=C + O=[S](=O)CCc1ccc(C(F)(F)F)cc1; 335
- acetoxy: C=CS(=O)(=O)CCOC(C)=O; [CH]=C + CC(=O)OCC[S](=O)=O; 335
- oxiranyl: C=CS(=O)(=O)CCC1CO1; [CH]=C + O=[S](=O)CCC1CO1; 336
- phenoxy: C=CS(=O)(=O)CCOc1ccccc1; [CH]=C + O=[S](=O)CCOc1ccccc1; 336
- 2-furyl: C=CS(=O)(=O)CCc1ccco1; [CH]=C + O=[S](=O)CCc1ccco1; 336
- fluoromethyl: C=CS(=O)(=O)CCCF; [CH]=C + O=[S](=O)CCCF; 336
- cyanomethyl: C=CS(=O)(=O)CCCC#N; [CH]=C + N#CCCC[S](=O)=O; 337
- fluoro: C=CS(=O)(=O)CCF; [CH]=C + O=[S](=O)CCF; 337
- methylsulfinyl: C=CS(=O)(=O)CCS(C)=O; [CH]=C + CS(=O)CC[S](=O)=O; 338
- trifluoromethyl: C=CS(=O)(=O)CCC(F)(F)F; [CH]=C + O=[S](=O)CCC(F)(F)F; 338
- cyano: C=CS(=O)(=O)CCC#N; [CH]=C + N#CCC[S](=O)=O; 339
- nitro: C=CS(=O)(=O)CC[N+](=O)[O-]; [CH]=C + O=[N+]([O-])CC[S](=O)=O; 339

- tert-butyl: CC(C)(C)CC(=O)CC(F)(F)F; CC(C)(C)C[C]=O + [CH2]C(F)(F)F; 344
- bromo: O=C(CBr)CC(F)(F)F; O=[C]CBr + [CH2]C(F)(F)F; 345
- dimethylamino: CN(C)CC(=O)CC(F)(F)F; CN(C)C[C]=O + [CH2]C(F)(F)F; 345
- chloro: O=C(CCl)CC(F)(F)F; O=[C]CCl + [CH2]C(F)(F)F; 346
- amino: NCC(=O)CC(F)(F)F; NC[C]=O + [CH2]C(F)(F)F; 346
- vinyl: C=CCC(=O)CC(F)(F)F; C=CC[C]=O + [CH2]C(F)(F)F; 348
- trifluoromethyl: O=C(CC(F)(F)F)CC(F)(F)F; O=[C]CC(F)(F)F + [CH2]C(F)(F)F; 348
- cyclopropyl: O=C(CC1CC1)CC(F)(F)F; O=[C]CC1CC1 + [CH2]C(F)(F)F; 348
- H: CC(=O)CC(F)(F)F; C[C]=O + [CH2]C(F)(F)F; 348
- methoxy: COCC(=O)CC(F)(F)F; COC[C]=O + [CH2]C(F)(F)F; 349
- ethyl: CCCC(=O)CC(F)(F)F; CCC[C]=O + [CH2]C(F)(F)F; 349
- isopropyl: CC(C)CC(=O)CC(F)(F)F; CC(C)C[C]=O + [CH2]C(F)(F)F; 349
- methyl: CCC(=O)CC(F)(F)F; CC[C]=O + [CH2]C(F)(F)F; 349
- hydroperoxy: O=C(COO)CC(F)(F)F; O=[C]COO + [CH2]C(F)(F)F; 349
- benzyl: O=C(CCc1ccccc1)CC(F)(F)F; O=[C]CCc1ccccc1 + [CH2]C(F)(F)F; 350
- mercapto: O=C(CS)CC(F)(F)F; O=[C]CS + [CH2]C(F)(F)F; 350
- carbamoyl: NC(=O)CC(=O)CC(F)(F)F; NC(=O)C[C]=O + [CH2]C(F)(F)F; 350
- nitro: O=C(C[N+](=O)[O-])CC(F)(F)F; O=[C]C[N+](=O)[O-] + [CH2]C(F)(F)F; 351
- aminomethyl: NCCC(=O)CC(F)(F)F; NCC[C]=O + [CH2]C(F)(F)F; 352
- fluoro: O=C(CF)CC(F)(F)F; O=[C]CF + [CH2]C(F)(F)F; 352
- acetoxy: CC(=O)OCC(=O)CC(F)(F)F; CC(=O)OC[C]=O + [CH2]C(F)(F)F; 352
- hydroxymethyl: O=C(CCO)CC(F)(F)F; O=[C]CCO + [CH2]C(F)(F)F; 352
- ethynyl: C#CCC(=O)CC(F)(F)F; C#CC[C]=O + [CH2]C(F)(F)F; 353
- phenyl: O=C(Cc1ccccc1)CC(F)(F)F; O=[C]Cc1ccccc1 + [CH2]C(F)(F)F; 353
- methylthio: CSCC(=O)CC(F)(F)F; CSC[C]=O + [CH2]C(F)(F)F; 353
- formyl: O=CCC(=O)CC(F)(F)F; O=[C]CC=O + [CH2]C(F)(F)F; 354
- cyano: N#CCC(=O)CC(F)(F)F; N#CC[C]=O + [CH2]C(F)(F)F; 354
- 2-furyl: O=C(Cc1ccco1)CC(F)(F)F; O=[C]Cc1ccco1 + [CH2]C(F)(F)F; 355
- acetyl: CC(=O)CC(=O)CC(F)(F)F; CC(=O)C[C]=O + [CH2]C(F)(F)F; 355
- acetamido: CC(=O)NCC(=O)CC(F)(F)F; CC(=O)NC[C]=O + [CH2]C(F)(F)F; 355
- methoxycarbonyl: COC(=O)CC(=O)CC(F)(F)F; COC(=O)C[C]=O + [CH2]C(F)(F)F; 357
- carboxy: O=C(O)CC(=O)CC(F)(F)F; O=[C]CC(=O)O + [CH2]C(F)(F)F; 357
- hydroxy: O=C(CO)CC(F)(F)F; O=[C]CO + [CH2]C(F)(F)F; 357
- phosphono: O=C(CC(F)(F)F)CP(=O)(O)O; O=[C]CP(=O)(O)O + [CH2]C(F)(F)F; 357
- dimethylphosphoryl: CP(C)(=O)CC(=O)CC(F)(F)F; CP(C)(=O)C[C]=O + [CH2]C(F)(F)F; 360
- sulfooxy: O=C(COS(=O)(=O)O)CC(F)(F)F; O=[C]COS(=O)(=O)O + [CH2]C(F)(F)F; 360
- methylsulfonyl: CS(=O)(=O)CC(=O)CC(F)(F)F; CS(=O)(=O)C[C]=O + [CH2]C(F)(F)F; 360